## Geometry, computed (isolated molecules, Å, at the energy minimum)

### O=C(C[SiH3])OCOC(F)(F)F, C4H7F3O3Si

18
O=C(C[SiH3])OCOC(F)(F)F C4H7F3O3Si
C -2.015 0.616 0.682
H -2.515 0.616 -0.285
O -0.115 0.829 -0.682
H -1.453 -1.161 2.710
C 1.244 1.138 -0.855
F 2.995 -0.520 -2.242
H -3.378 -1.658 1.344
F 1.222 -1.526 -1.584
H -2.562 1.241 1.385
O 2.064 0.111 -0.323
Si -1.993 -1.156 1.340
C 2.326 -0.915 -1.154
F 3.067 -1.789 -0.503
C -0.632 1.148 0.546
O -0.012 1.742 1.382
H 1.404 1.243 -1.923
H 1.507 2.032 -0.304
H -1.154 -1.992 0.465

Rotational constants (GHz): 1.574, 0.529, 0.456

### N#C[C@H]1CC[C@H](CCO)[C@H](Cl)C1, C9H14ClNO

26
N#C[C@H]1CC[C@H](CCO)[C@H](Cl)C1 C9H14ClNO
N -1.734 1.975 -4.030
C -1.231 1.211 -0.699
C 0.546 -0.253 0.334
H -0.549 2.064 -0.740
C -1.476 1.282 -3.141
C 0.656 -1.018 -0.982
H 1.675 -1.390 -1.095
C 0.288 -0.151 -2.180
Cl -2.089 -0.915 0.762
H 0.342 -0.725 -3.104
H -0.000 -1.891 -0.944
O 1.506 0.799 2.805
C -0.838 0.364 0.500
H -2.240 1.599 -0.570
H 1.223 0.607 0.290
H -0.224 -0.313 3.101
C 0.979 -1.123 1.510
H 0.995 0.678 -2.272
H 1.269 -1.094 3.631
H 2.026 -1.397 1.360
C -1.122 0.424 -2.008
C 0.833 -0.456 2.860
H -1.841 -0.398 -1.983
H 1.482 1.196 3.677
H 0.398 -2.047 1.518
H -0.873 0.971 1.400

Rotational constants (GHz): 1.396, 0.469, 0.430